# Electron affinities of radicals (calculated, gas phase, 298.15 K, from a machine-learned potential, ±0.02 eV)

| radical | anion | electron affinity (eV) |
| --- | --- | --- |
| [NH]Cc1cnc(N)nc1 | [NH-]Cc1cnc(N)nc1 | 1.223 |
| [NH]c1ncc(CN)cn1 | [NH-]c1ncc(CN)cn1 | 2.472 |
| Cc1coc(C([NH])=O)n1 | Cc1coc(C([NH-])=O)n1 | 3.158 |
| CC(C)c1ccc([O])o1 | CC(C)c1ccc([O-])o1 | 1.645 |
| [O]OC1CC(F)CO1 | [O-]OC1CC(F)CO1 | 1.889 |
| [O]C(=O)C1CC=CCC1 | O=C([O-])C1CC=CCC1 | 3.417 |
| O=C(O)[C]1CC=CCC1 | O=C(O)[C-]1CC=CCC1 | 1.581 |
| [CH2]C(=O)OC(C)C=O | [CH2-]C(=O)OC(C)C=O | 2.187 |
| C[C](C=O)OC(C)=O | CC(=O)O[C-](C)C=O | 1.995 |